Distorted molecules, calculated positions (Å) and forces (eV/Å, ±0.009). Atoms in the order of the SMILES, hydrogens last

# O=C(NCl)NCO

Energy above the relaxed shape: 0.495 eV

atom x y z Fx Fy Fz
O1 -0.976 1.297 -0.196 -0.200 0.189 -0.505
C2 -0.617 0.364 0.518 -0.640 2.806 -1.195
N3 -0.999 0.466 1.801 0.531 -1.195 4.276
Cl4 0.048 -0.455 3.022 -0.985 0.642 -1.098
N5 0.016 -0.680 0.062 1.751 -2.192 -0.441
C6 0.416 -0.629 -1.350 1.955 -0.683 0.402
O7 1.384 0.424 -1.630 -1.405 -1.622 0.353
H8 -1.071 1.381 2.253 0.084 -0.307 -1.003
H9 0.556 -1.234 0.741 -0.458 0.374 -0.823
H10 -0.463 -0.534 -1.956 -0.404 0.301 -0.181
H11 0.901 -1.604 -1.585 -0.275 0.876 0.217
H12 0.807 1.182 -1.568 0.047 0.809 -0.002

# Br/C=C\C=C/C1CCC1

Energy above the relaxed shape: 2.693 eV

atom x y z Fx Fy Fz
Br1 2.867 -2.028 -3.510 -0.586 -0.287 -1.028
C2 2.847 -1.293 -1.835 12.088 -2.633 -2.353
C3 2.002 -0.942 -1.027 -5.255 2.513 4.661
C4 0.689 -0.930 -1.509 -6.024 1.748 0.160
C5 -0.389 -0.292 -0.846 0.012 -2.328 -2.227
C6 -0.495 0.260 0.503 2.151 -0.134 0.116
C7 -1.486 -0.270 1.551 -2.627 3.143 -2.801
C8 -1.676 1.321 2.012 3.539 -3.218 -0.255
C9 -1.093 1.625 0.619 -2.324 2.537 -0.698
H10 4.027 -1.320 -1.446 -3.123 0.245 -1.107
H11 2.250 -0.519 -0.039 -0.084 -0.453 -0.686
H12 0.417 -1.318 -2.558 0.826 0.568 1.847
H13 -1.400 -0.310 -1.330 1.054 -0.078 -0.057
H14 0.527 0.209 0.895 -0.135 0.436 0.524
H15 -2.432 -0.537 0.883 1.676 -0.165 2.107
H16 -1.060 -0.894 2.251 0.098 -1.894 1.315
H17 -0.953 1.533 2.854 -0.710 -0.127 -0.964
H18 -2.622 1.579 2.282 -2.548 0.954 0.541
H19 -0.429 2.536 0.646 -0.787 -0.911 -0.819
H20 -2.067 1.711 -0.151 2.762 0.083 1.721